**Computed bond lengths and angles (gas phase, atoms numbered as in the SMILES, hydrogens last)**

COC(=O)C(=O)COC(F)(F)F:

bond,length (Å)
C1-O2,1.437
O2-C3,1.320
C3=O4,1.207
C3-C5,1.532
C5=O6,1.198
C5-C7,1.517
C7-O8,1.418
O8-C9,1.342
C9-F10,1.340
C9-F11,1.316
C9-F12,1.335
C1-H13,1.086
C1-H14,1.083
C1-H15,1.086
C7-H16,1.090
C7-H17,1.088

angle,value (degrees)
C1-O2-C3,114.3
O2-C3-O4,126.1
O2-C3-C5,112.7
O4-C3-C5,121.2
C3-C5-O6,122.9
C3-C5-C7,112.6
O6-C5-C7,124.5
C5-C7-O8,111.0
C7-O8-C9,114.9
O8-C9-F10,111.9
O8-C9-F11,108.4
O8-C9-F12,112.7
F10-C9-F11,108.4
F10-C9-F12,106.3

CC(=O)Oc1nc(-c2ccccc2)cs1:

bond,length (Å)
C1-C2,1.494
C2=O3,1.193
C2-O4,1.382
O4-C5,1.365
C5:N6,1.286
N6:C7,1.383
C7-C8,1.469
C8:C9,1.397
C9:C10,1.388
C10:C11,1.391
C11:C12,1.390
C12:C13,1.389
C7:C14,1.368
C14:S15,1.713
S15:C5,1.721
C13:C8,1.396
C1-H16,1.083
C1-H17,1.087
C1-H18,1.088
C9-H19,1.081
C10-H20,1.081
C11-H21,1.081
C12-H22,1.081
C13-H23,1.080
C14-H24,1.076

angle,value (degrees)
C1-C2-O3,127.6
C1-C2-O4,109.6
O3-C2-O4,122.8
C2-O4-C5,115.7
O4-C5-N6,123.2
O4-C5-S15,120.1
N6-C5-S15,116.6
C5-N6-C7,109.9
N6-C7-C8,119.2
N6-C7-C14,114.6
C8-C7-C14,126.2
C7-C8-C9,121.0
C7-C8-C13,119.9
C9-C8-C13,119.1

C=C[C@H](S)N/C=C\c1ccncc1:

bond,length (Å)
C1=C2,1.331
C2-C3,1.499
C3-S4,1.855
C3-N5,1.431
N5-C6,1.384
C6=C7,1.344
C7-C8,1.468
C8:C9,1.398
C9:C10,1.389
C10:N11,1.336
N11:C12,1.336
C12:C13,1.388
C13:C8,1.396
C1-H14,1.080
C1-H15,1.080
C2-H16,1.083
C3-H17,1.090
S4-H18,1.339
N5-H19,1.009
C6-H20,1.083
C7-H21,1.081
C9-H22,1.082
C10-H23,1.083
C12-H24,1.083
C13-H25,1.081

angle,value (degrees)
C1-C2-C3,124.4
C2-C3-S4,106.0
C2-C3-N5,112.8
S4-C3-N5,113.6
C3-N5-C6,118.0
N5-C6-C7,126.8
C6-C7-C8,125.9
C7-C8-C9,123.1
C7-C8-C13,120.4
C9-C8-C13,116.5
C8-C9-C10,119.4
C9-C10-N11,124.2
C10-N11-C12,116.3
N11-C12-C13,124.0

Cc1cc(CCNCC(F)(F)F)cc(Cc2ccco2)c1:

bond,length (Å)
C1-C2,1.503
C2:C3,1.397
C3:C4,1.392
C4-C5,1.506
C5-C6,1.526
C6-N7,1.457
N7-C8,1.439
C8-C9,1.518
C9-F10,1.339
C9-F11,1.340
C9-F12,1.339
C4:C13,1.397
C13:C14,1.389
C14-C15,1.505
C15-C16,1.490
C16:C17,1.357
C17:C18,1.435
C18:C19,1.353
C19:O20,1.362
C14:C21,1.396
C21:C2,1.391
O20:C16,1.364
C1-H22,1.088
C1-H23,1.091
C1-H24,1.089
C3-H25,1.084
C5-H26,1.090
C5-H27,1.091
C6-H28,1.096
C6-H29,1.092
N7-H30,1.012
C8-H31,1.090
C8-H32,1.090
C13-H33,1.084
C15-H34,1.092
C15-H35,1.092
C17-H36,1.076
C18-H37,1.075
C19-H38,1.074
C21-H39,1.084

angle,value (degrees)
C1-C2-C3,120.4
C1-C2-C21,121.0
C3-C2-C21,118.6
C2-C3-C4,121.4
C3-C4-C5,121.1
C3-C4-C13,118.7
C5-C4-C13,120.1
C4-C5-C6,111.5
C5-C6-N7,109.7
C6-N7-C8,116.4
N7-C8-C9,116.2
C8-C9-F10,110.7
C8-C9-F11,112.9
C8-C9-F12,111.4

CNc1cc(C(=O)CS(N)(=O)=O)c(Cl)cc1C(F)F:

bond,length (Å)
C1-N2,1.449
N2-C3,1.383
C3:C4,1.394
C4:C5,1.396
C5-C6,1.497
C6=O7,1.213
C6-C8,1.519
C8-S9,1.779
S9-N10,1.637
S9=O11,1.427
S9=O12,1.428
C5:C13,1.392
C13-Cl14,1.733
C13:C15,1.390
C15:C16,1.383
C16-C17,1.497
C17-F18,1.372
C17-F19,1.350
C16:C3,1.410
C1-H20,1.086
C1-H21,1.094
C1-H22,1.089
N2-H23,1.006
C4-H24,1.079
C8-H25,1.088
C8-H26,1.088
N10-H27,1.011
N10-H28,1.011
C15-H29,1.079
C17-H30,1.090

angle,value (degrees)
C1-N2-C3,119.5
N2-C3-C4,122.1
N2-C3-C16,119.9
C4-C3-C16,117.9
C3-C4-C5,121.7
C4-C5-C6,115.3
C4-C5-C13,119.2
C6-C5-C13,125.5
C5-C6-O7,119.8
C5-C6-C8,119.5
O7-C6-C8,120.6
C6-C8-S9,111.4
C8-S9-N10,101.9
C8-S9-O11,107.8